# Calculated reaction enthalpies from bond strengths (gas phase, 298.15 K, bond dissociation enthalpies in kJ/mol, ±2 kJ/mol)

C=Cc1ncccc1Cl + hydrogen fluoride (F) → C=CF + 3-chloropyridine (Clc1cccnc1)
Broken: C-C in C=Cc1ncccc1Cl 473.3, F-H in hydrogen fluoride (F) 570.3
Formed: C-F in C=CF 519.4, C-H in 3-chloropyridine (Clc1cccnc1) 454.0
ΔH = 1043.6 - 973.4 = 70.2 kJ/mol

C=Cc1ncccc1OC + methane (C) → COc1cccnc1C + ethylene (C=C)
Broken: C-C in C=Cc1ncccc1OC 461.1, C-H in methane (C) 438.0
Formed: C-C in COc1cccnc1C 412.2, C-H in ethylene (C=C) 462.1
ΔH = 899.1 - 874.3 = 24.8 kJ/mol

C=Cc1ncccc1SC + hydrogen peroxide (OO) → C=C(O)c1ncccc1SC + water (O)
Broken: C-H in C=Cc1ncccc1SC 440.2, O-O in hydrogen peroxide (OO) 209.5
Formed: C-O in C=C(O)c1ncccc1SC 442.4, H-O in water (O) 496.4
ΔH = 649.7 - 938.8 = -289.1 kJ/mol

CC(=O)Nc1cccnc1C(=O)O + ammonia (N) → Nc1cccnc1C(=O)O + acetamide (CC(N)=O)
Broken: C-N in CC(=O)Nc1cccnc1C(=O)O 493.7, N-H in ammonia (N) 448.6
Formed: C-N in Nc1cccnc1C(=O)O 468.5, N-H in acetamide (CC(N)=O) 466.9
ΔH = 942.3 - 935.4 = 6.9 kJ/mol

CC(=O)Nc1cccnc1Cc1ccccc1 + water (O) → CC(=O)Nc1cccnc1CO + benzene (c1ccccc1)
Broken: C-C in CC(=O)Nc1cccnc1Cc1ccccc1 393.2, O-H in water (O) 496.4
Formed: C-O in CC(=O)Nc1cccnc1CO 358.1, C-H in benzene (c1ccccc1) 471.0
ΔH = 889.6 - 829.1 = 60.5 kJ/mol